**Computed conformers (isolated molecules, atoms numbered as in the SMILES, hydrogens last, from a machine-learned potential, ±0.004 eV)**

N[C@@H]1CCC[C@@H](S(N)(=O)=O)[C@H]1C(=O)COC(F)(F)F:

conformer: shape | energy above the lowest (eV)
- 1: H20-N1-C2-C3 -159°; C5-C6-S7-N8 80°; C6-S7-N8-H30 -140°; C6-C11-C12-O13 108°; C11-C12-C14-O15 1°; N1 on C2 equatorial; S7 on C6 axial; C12 on C11 equatorial | 0.000
- 2: H20-N1-C2-C3 -171°; C5-C6-S7-N8 -62°; C6-S7-N8-H30 -114°; C6-C11-C12-O13 68°; C11-C12-C14-O15 -46°; N1 on C2 axial; S7 on C6 equatorial; C12 on C11 axial | 0.050
- 3: H20-N1-C2-C3 -78°; C5-C6-S7-N8 81°; C6-S7-N8-H30 -144°; C6-C11-C12-O13 98°; C11-C12-C14-O15 0°; N1 on C2 equatorial; S7 on C6 axial; C12 on C11 equatorial; hydrogen bond N8-H···O13 2.21 Å | 0.063
- 4: H20-N1-C2-C3 -172°; C5-C6-S7-N8 31°; C6-S7-N8-H30 85°; C6-C11-C12-O13 35°; C11-C12-C14-O15 -167°; N1 on C2 axial; S7 on C6 equatorial; C12 on C11 axial | 0.070
- 5: H20-N1-C2-C3 61°; C5-C6-S7-N8 -62°; C6-S7-N8-H30 -117°; C6-C11-C12-O13 72°; C11-C12-C14-O15 -30°; N1 on C2 axial; S7 on C6 equatorial; C12 on C11 axial | 0.107

N[C@@H]1CCC[C@H](S(N)(=O)=O)[C@@H]1C(=O)COC(F)(F)F:

- 1: H20-N1-C2-C3 -41°; C5-C6-S7-N8 -37°; C6-S7-N8-H30 -57°; C6-C11-C12-O13 -39°; C11-C12-C14-O15 -179°; N1 on C2 equatorial; S7 on C6 equatorial; C12 on C11 axial; hydrogen bond N8-H···O13 2.23 Å | 0.000
- 2: H20-N1-C2-C3 -175°; C5-C6-S7-N8 -50°; C6-S7-N8-H30 -50°; C6-C11-C12-O13 -135°; C11-C12-C14-O15 158°; N1 on C2 axial; S7 on C6 axial; C12 on C11 equatorial; hydrogen bond N1-H···O13 2.26 Å; hydrogen bond N8-H···N1 1.98 Å | 0.030
- 3: H20-N1-C2-C3 -173°; C5-C6-S7-N8 55°; C6-S7-N8-H30 -114°; C6-C11-C12-O13 -54°; C11-C12-C14-O15 21°; N1 on C2 equatorial; S7 on C6 equatorial; C12 on C11 axial | 0.040
- 4: H20-N1-C2-C3 44°; C5-C6-S7-N8 164°; C6-S7-N8-H30 -105°; C6-C11-C12-O13 -58°; C11-C12-C14-O15 175°; N1 on C2 equatorial; S7 on C6 equatorial; C12 on C11 axial | 0.062
- 5: H20-N1-C2-C3 41°; C5-C6-S7-N8 168°; C6-S7-N8-H30 -106°; C6-C11-C12-O13 -64°; C11-C12-C14-O15 179°; N1 on C2 equatorial; S7 on C6 equatorial; C12 on C11 axial | 0.087

N[C@@H]1CCC[C@H](S(N)(=O)=O)[C@H]1C(=O)COC(F)(F)F:

- 1: H20-N1-C2-C3 -38°; C5-C6-S7-N8 -62°; C6-S7-N8-H30 -102°; C6-C11-C12-O13 72°; C11-C12-C14-O15 14°; N1 on C2 equatorial; S7 on C6 equatorial; C12 on C11 equatorial | 0.000
- 2: H20-N1-C2-C3 -61°; C5-C6-S7-N8 128°; C6-S7-N8-H30 -157°; C6-C11-C12-O13 36°; C11-C12-C14-O15 4°; N1 on C2 equatorial; S7 on C6 equatorial; C12 on C11 equatorial | 0.057
- 3: H20-N1-C2-C3 76°; C5-C6-S7-N8 69°; C6-S7-N8-H30 -122°; C6-C11-C12-O13 56°; C11-C12-C14-O15 -19°; N1 on C2 equatorial; S7 on C6 equatorial; C12 on C11 equatorial | 0.076
- 4: H20-N1-C2-C3 -157°; C5-C6-S7-N8 67°; C6-S7-N8-H30 112°; C6-C11-C12-O13 59°; C11-C12-C14-O15 -176°; N1 on C2 equatorial; S7 on C6 equatorial; C12 on C11 equatorial | 0.082
- 5: H20-N1-C2-C3 -171°; C5-C6-S7-N8 168°; C6-S7-N8-H30 137°; C6-C11-C12-O13 72°; C11-C12-C14-O15 170°; N1 on C2 equatorial; S7 on C6 equatorial; C12 on C11 equatorial | 0.132